Geometry and vibrations, computed (gas phase, Å, at the energy minimum)

C=C[C@@H]1C[C@@H](NO)CN[C@@]2(S)NC[C@@H](CN)[C@@]12Br, C11H21BrN4OS:

Harmonic vibrations (cm^-1): 49, 71, 77, 89, 102, 111, 121, 130, 155, 169, 176, 197, 215, 248, 258, 273, 278, 300, 305, 319, 329, 351, 364, 383, 404, 423, 476, 494, 548, 567, 576, 663, 678, 705, 716, 748, 811, 835, 855, 856, 865, 876, 914, 921, 937, 937, 956, 993, 1006, 1018, 1034, 1052, 1057, 1070, 1091, 1111, 1123, 1130, 1154, 1169, 1176, 1203, 1218, 1226, 1249, 1259, 1284, 1303, 1314, 1333, 1343, 1351, 1354, 1368, 1376, 1384, 1399, 1401, 1410, 1418, 1437, 1461, 1476, 1493, 1503, 1504, 1514, 1534, 1662, 1686, 2702, 2999, 3012, 3031, 3041, 3042, 3061, 3066, 3071, 3102, 3109, 3134, 3136, 3149, 3232, 3485, 3497, 3518, 3574, 3585, 3832
Zero-point energy: 8.980 eV
Entropy at 298.15 K (vibrations below 60 cm^-1 counted as 60): 595.8 J/(mol K)
Rotational constants (GHz): 0.410, 0.263, 0.238

39
C=C[C@@H]1C[C@@H](NO)CN[C@@]2(S)NC[C@@H](CN)[C@@]12Br C11H21BrN4OS
Br 1.63 -0.04 2.06
H -3.08 -0.90 1.40
C 1.67 1.90 -1.30
H -2.83 1.23 0.55
C 0.94 2.64 -0.19
H 1.73 -2.27 -0.14
C -0.91 -1.11 1.47
N 0.91 2.09 -2.55
C -0.62 -2.60 1.59
C -0.80 1.18 0.80
H 0.19 3.77 -3.05
C 0.52 -2.62 -1.81
C -2.21 -0.77 0.75
H 0.86 -3.63 -1.96
H -0.72 -3.10 0.63
H 1.38 1.56 -3.27
H 2.14 -0.05 -2.02
H -0.22 -2.24 -2.50
H 0.07 2.56 2.60
H 0.99 3.71 -0.39
H -1.01 -0.74 2.49
N -1.49 -3.29 2.54
H 2.63 0.24 -0.37
C 0.98 -1.87 -0.81
C 0.59 -0.43 -0.60
H -2.45 -3.24 2.24
H -1.43 -2.86 3.45
H -0.79 1.99 -1.02
H 1.45 2.47 0.76
S -1.08 1.88 2.50
C 0.09 -0.13 0.83
H 0.41 -2.75 1.91
C 1.81 0.40 -1.07
H 2.67 2.33 -1.41
N -2.05 0.62 0.33
O 1.09 3.45 -2.97
N -0.45 2.24 -0.10
H -0.25 -0.21 -1.26
H -2.35 -1.41 -0.13

C=C[C@@H]1C[C@@H](NO)CN[C@@]2(S)NC[C@@H](CN)[C@]12Br, C11H21BrN4OS:

Harmonic vibrations (cm^-1): 54, 63, 87, 104, 115, 131, 140, 161, 176, 181, 206, 218, 226, 238, 245, 270, 276, 305, 316, 323, 352, 362, 374, 385, 407, 418, 478, 491, 525, 553, 606, 626, 640, 691, 726, 745, 778, 834, 836, 853, 867, 893, 903, 906, 932, 948, 973, 990, 1012, 1027, 1032, 1038, 1060, 1084, 1112, 1122, 1134, 1140, 1162, 1173, 1193, 1198, 1218, 1250, 1259, 1270, 1284, 1305, 1315, 1330, 1339, 1343, 1350, 1366, 1375, 1382, 1395, 1408, 1412, 1429, 1436, 1462, 1485, 1491, 1495, 1498, 1500, 1521, 1664, 1681, 2694, 3028, 3033, 3037, 3038, 3040, 3067, 3076, 3085, 3094, 3102, 3107, 3136, 3179, 3232, 3448, 3507, 3541, 3566, 3595, 3838
Zero-point energy: 8.996 eV
Entropy at 298.15 K (vibrations below 60 cm^-1 counted as 60): 585.2 J/(mol K)
Rotational constants (GHz): 0.417, 0.262, 0.252

39
C=C[C@@H]1C[C@@H](NO)CN[C@@]2(S)NC[C@@H](CN)[C@]12Br C11H21BrN4OS
H 0.37 1.76 -3.80
H -0.74 0.32 -2.22
H -1.94 -0.14 2.94
H 1.60 -1.86 1.38
H 0.22 -3.39 -2.18
H -0.06 -3.79 3.45
H 1.40 2.45 -2.56
H -0.72 3.29 -2.02
C 0.23 0.79 -0.41
C -0.92 0.13 2.67
C 0.90 1.53 -2.86
C 0.83 -0.61 -0.16
C -1.15 2.37 -1.63
N -1.32 2.48 -0.18
H 1.83 -0.58 -0.59
N -0.95 1.32 1.82
H -0.18 1.94 2.03
C -0.23 -1.15 2.17
C -1.04 1.20 0.40
H -3.30 0.69 0.76
N 0.05 -1.90 3.40
O 0.56 -3.20 3.03
H -0.44 0.44 3.60
H -2.09 2.17 -2.14
Br 1.67 2.05 0.17
C 0.74 -2.55 -1.72
H 1.50 -0.37 -3.29
H 0.84 -1.47 3.86
C 0.12 -1.74 -0.87
H -0.92 -1.93 -0.64
S -2.44 -0.01 0.02
H -2.21 2.84 0.12
H 2.55 0.46 -2.36
H 1.64 -0.15 1.79
C 1.03 -0.93 1.34
N 1.92 0.54 -3.15
H -0.94 -1.75 1.62
H 1.79 -2.42 -1.97
C -0.18 1.18 -1.83

C=C[C@@H]1C[C@@H](NO)CN[C@]2(S)NC[C@H](CN)[C@]12Br, C11H21BrN4OS:

Harmonic vibrations (cm^-1): 43, 71, 81, 83, 110, 128, 131, 146, 158, 193, 205, 216, 234, 254, 255, 279, 285, 287, 303, 321, 338, 342, 354, 390, 411, 423, 479, 505, 516, 583, 610, 636, 674, 709, 735, 750, 794, 829, 855, 865, 872, 888, 914, 920, 932, 943, 951, 981, 1005, 1036, 1039, 1056, 1065, 1091, 1092, 1106, 1117, 1140, 1160, 1165, 1194, 1204, 1214, 1236, 1252, 1269, 1294, 1298, 1319, 1333, 1339, 1352, 1354, 1360, 1365, 1379, 1400, 1406, 1414, 1416, 1438, 1459, 1486, 1496, 1499, 1506, 1507, 1529, 1663, 1679, 2692, 3010, 3021, 3034, 3049, 3053, 3055, 3069, 3071, 3089, 3122, 3136, 3144, 3199, 3232, 3465, 3495, 3564, 3570, 3582, 3836
Zero-point energy: 9.001 eV
Entropy at 298.15 K (vibrations below 60 cm^-1 counted as 60): 588.7 J/(mol K)
Rotational constants (GHz): 0.408, 0.255, 0.229

39
C=C[C@@H]1C[C@@H](NO)CN[C@]2(S)NC[C@H](CN)[C@]12Br C11H21BrN4OS
C -1.05 0.31 -0.26
H 0.28 2.13 -2.32
H 3.00 -0.09 2.56
H -1.69 -3.84 2.38
C -0.37 -0.17 1.04
N 0.52 3.71 -0.95
H 1.29 -2.97 1.23
O 1.36 4.29 -1.96
C -0.72 -0.47 -1.51
S 1.71 -0.04 2.91
H 0.32 -0.67 -1.73
H 2.01 4.77 -1.44
Br -1.30 0.76 2.51
H -1.94 -2.34 -0.12
H -1.14 -4.32 0.92
C 0.78 -2.24 0.60
H 2.51 2.22 -1.07
H -0.31 -1.81 2.38
C 1.18 0.05 1.11
H -0.39 4.13 -1.13
H 1.81 0.65 -1.35
H -1.40 -1.39 -3.28
C -1.78 -2.37 0.95
C -0.46 -1.68 1.31
C 1.68 1.57 -0.80
N 1.62 -1.07 0.33
H -2.11 0.16 -0.08
C -1.66 -0.88 -2.36
H 0.52 -2.73 -0.34
N 1.79 1.26 0.61
H -0.93 2.35 0.43
H -2.71 -0.71 -2.17
H 1.59 2.04 1.22
H 2.61 -1.24 0.44
N -1.85 -3.76 1.38
C 0.40 2.27 -1.24
H -2.60 -1.83 1.43
C -0.87 1.82 -0.52
H -1.73 2.15 -1.11

C=C[C@@H]1C[C@@H](NS(=O)(=O)c2ncc(Cl)cc2N)C[C@@H]1F, C12H15ClFN3O2S:

Harmonic vibrations (cm^-1): 6, 24, 29, 35, 76, 88, 108, 139, 164, 200, 206, 220, 249, 260, 271, 276, 313, 326, 371, 396, 408, 417, 453, 477, 483, 501, 521, 548, 559, 582, 601, 615, 648, 680, 699, 723, 750, 757, 850, 875, 886, 897, 902, 915, 941, 951, 959, 975, 995, 1026, 1046, 1072, 1090, 1113, 1126, 1134, 1154, 1163, 1192, 1225, 1231, 1247, 1284, 1293, 1301, 1312, 1314, 1329, 1332, 1340, 1374, 1383, 1385, 1402, 1445, 1467, 1469, 1474, 1475, 1492, 1589, 1625, 1663, 1695, 3035, 3042, 3055, 3075, 3103, 3128, 3143, 3150, 3163, 3195, 3205, 3238, 3542, 3554, 3696
Zero-point energy: 7.372 eV
Entropy at 298.15 K (vibrations below 60 cm^-1 counted as 60): 592.3 J/(mol K)
Rotational constants (GHz): 0.489, 0.148, 0.129

35
C=C[C@@H]1C[C@@H](NS(=O)(=O)c2ncc(Cl)cc2N)C[C@@H]1F C12H15ClFN3O2S
O 1.16 -2.10 0.66
N -0.30 -2.81 2.92
H 1.77 1.17 0.62
C -1.31 -1.00 4.15
N 0.30 0.81 2.80
C 0.17 0.44 -0.53
C 0.04 1.88 -1.05
Cl -2.45 0.94 5.61
C 0.36 -0.49 2.53
S 1.58 -0.89 1.29
C 0.31 0.49 -2.97
H -0.87 -0.92 -1.84
C 0.12 -0.46 -1.78
C -0.54 1.24 3.73
H 1.65 -0.03 -5.32
H -0.66 2.48 -0.46
H -1.05 -3.40 3.24
C -0.42 -1.47 3.17
H 1.01 2.38 -1.03
C -1.36 0.34 4.42
N 1.46 0.31 0.19
F -1.78 1.52 -2.52
H 0.86 -1.25 -1.74
H -1.94 -1.69 4.68
H -1.24 -0.29 -4.31
H -0.65 0.20 0.15
H 1.37 0.74 -3.06
C 0.59 -0.25 -5.34
H 0.18 -0.65 -6.25
C -0.18 -0.05 -4.27
H 0.13 -3.08 2.05
O 2.87 -0.78 1.88
H -0.21 2.63 -3.10
C -0.40 1.75 -2.49
H -0.58 2.30 3.93

C=C[C@@H]1C[C@H](NS(=O)(=O)c2ncc(Cl)cc2N)C[C@@H]1F, C12H15ClFN3O2S:

Harmonic vibrations (cm^-1): 13, 20, 28, 38, 65, 100, 111, 156, 162, 195, 199, 212, 255, 281, 284, 294, 314, 346, 368, 372, 397, 434, 453, 465, 481, 499, 506, 552, 567, 583, 604, 611, 661, 662, 698, 714, 754, 773, 839, 875, 879, 887, 904, 915, 941, 951, 972, 983, 1010, 1026, 1034, 1053, 1068, 1069, 1134, 1144, 1153, 1174, 1190, 1217, 1229, 1240, 1270, 1290, 1295, 1307, 1319, 1325, 1334, 1338, 1351, 1374, 1378, 1394, 1463, 1466, 1468, 1476, 1480, 1497, 1584, 1624, 1654, 1694, 3040, 3067, 3068, 3112, 3114, 3127, 3137, 3142, 3162, 3193, 3203, 3237, 3547, 3562, 3704
Zero-point energy: 7.372 eV
Entropy at 298.15 K (vibrations below 60 cm^-1 counted as 60): 590.3 J/(mol K)
Rotational constants (GHz): 0.343, 0.220, 0.158

35
C=C[C@@H]1C[C@H](NS(=O)(=O)c2ncc(Cl)cc2N)C[C@@H]1F C12H15ClFN3O2S
C -2.35 -1.84 -0.52
H 1.12 3.65 -0.16
H -1.86 -0.71 4.28
C 2.84 0.31 -1.04
F -3.20 0.31 -0.11
C -1.83 -0.73 1.53
H -0.22 -2.13 -0.87
C -2.04 0.39 2.49
H 4.40 -0.97 -1.17
H -1.75 -1.67 2.08
C -0.60 -0.56 0.62
H -2.90 -1.85 -1.46
H -2.32 -2.85 -0.12
H -3.89 -1.26 0.94
H -2.20 1.37 2.05
C 3.50 1.23 -0.20
C 1.62 2.72 -0.40
H 0.31 -0.91 1.10
O 1.20 -1.52 -2.77
N 3.41 -0.90 -1.30
C -2.02 0.25 3.81
S 0.58 -0.24 -2.64
H 4.47 0.99 0.21
C -0.91 -1.31 -0.70
H -1.39 0.38 -1.86
Cl 3.67 3.55 1.15
H -2.17 1.10 4.47
C 2.89 2.42 0.11
H 2.99 -1.47 -2.02
N -0.84 -0.47 -1.90
N 1.00 1.87 -1.20
C -2.95 -0.92 0.51
O 0.31 0.56 -3.79
C 1.58 0.72 -1.53
H -0.46 0.50 0.41

C=C[C@@H]1C[C@@](Nc2n[nH]c(C)n2)(OC)CO[C@@H]1N, C11H19N5O2:

Harmonic vibrations (cm^-1): 23, 35, 45, 73, 83, 96, 125, 128, 175, 192, 221, 225, 248, 252, 262, 283, 322, 348, 378, 401, 410, 420, 436, 457, 483, 503, 536, 603, 641, 676, 681, 706, 746, 767, 803, 818, 830, 886, 933, 942, 963, 979, 996, 1010, 1024, 1027, 1038, 1064, 1067, 1080, 1121, 1126, 1143, 1161, 1179, 1184, 1187, 1212, 1224, 1247, 1264, 1300, 1314, 1320, 1329, 1355, 1366, 1386, 1392, 1420, 1422, 1428, 1455, 1458, 1468, 1483, 1488, 1499, 1508, 1510, 1524, 1551, 1610, 1612, 1647, 1689, 3018, 3026, 3037, 3052, 3058, 3061, 3086, 3115, 3128, 3129, 3137, 3139, 3142, 3154, 3240, 3518, 3609, 3622, 3685
Zero-point energy: 8.553 eV
Entropy at 298.15 K (vibrations below 60 cm^-1 counted as 60): 571.5 J/(mol K)
Rotational constants (GHz): 0.707, 0.255, 0.222

37
C=C[C@@H]1C[C@@](Nc2n[nH]c(C)n2)(OC)CO[C@@H]1N C11H19N5O2
O 1.27 2.36 -1.56
H -0.38 2.48 -0.32
H 1.68 -0.15 -2.25
H -0.48 1.43 1.69
H -3.39 -1.90 4.23
H -1.05 0.12 -0.93
H 0.10 -1.20 -0.68
H 3.79 0.25 1.14
C 0.01 -0.14 -0.94
C -1.05 -1.44 -3.35
C -1.46 -1.71 3.37
H 1.25 1.84 -3.47
H -0.74 3.03 -3.21
H 1.22 2.78 0.41
C 2.93 0.89 1.00
H -0.57 -3.48 2.63
H -1.54 -1.63 -2.41
C 0.67 2.16 -0.30
N 0.08 0.64 1.43
C 0.62 1.64 -2.60
C 0.63 0.13 -2.30
H -1.43 -1.94 -4.22
N -0.73 2.13 -2.75
H -2.08 -1.82 5.40
C 0.71 0.69 0.13
N -0.67 -2.48 2.62
H -1.28 1.48 -3.30
H 3.25 1.82 0.52
H 0.46 -0.47 -4.41
H 2.49 1.12 1.97
N -1.30 -0.44 3.03
N 0.05 -1.73 1.73
C 0.00 -0.62 -3.43
H -2.34 -3.30 4.48
O 2.02 0.18 0.18
C -0.37 -0.51 2.03
C -2.37 -2.22 4.43